**Computed electron affinities of radicals (isolated molecules, 298.15 K, machine-learned potential, ±2 kJ/mol)**

radical,anion,electron affinity (kJ/mol)
C[C](N)C(=O)OCN(C)C,C[C-](N)C(=O)OCN(C)C,95
CC([NH])C(=O)OCN(C)C,CC([NH-])C(=O)OCN(C)C,131
COC(=O)[C]1CCCC(N(C)C)C1,COC(=O)[C-]1CCCC(N(C)C)C1,146
CC(=O)N[C](N)C(=O)NCCl,CC(=O)N[C-](N)C(=O)NCCl,163
[CH2]C(=O)Nc1ccoc1,[CH2-]C(=O)Nc1ccoc1,170
[CH2]C(=O)Oc1cccc(NC(=O)CC(=O)OC)c1,[CH2-]C(=O)Oc1cccc(NC(=O)CC(=O)OC)c1,208
[CH2]C(=O)NC(N)C(=O)NCCl,[CH2-]C(=O)NC(N)C(=O)NCCl,220
CC(=O)NC([NH])C(=O)NCCl,CC(=O)NC([NH-])C(=O)NCCl,222
CC(=O)[N]c1ccoc1,CC(=O)[N-]c1ccoc1,246
CC(C)(C)c1ccc2c(c1)[N]C(C1CC1)=N2,CC(C)(C)c1ccc2nc(C3CC3)[n-]c2c1,286
COC(=O)[CH]C(=O)Nc1cccc(OC(C)=O)c1,COC(=O)[CH-]C(=O)Nc1cccc(OC(C)=O)c1,297
COC(=O)CC(=O)[N]c1cccc(OC(C)=O)c1,COC(=O)CC(=O)[N-]c1cccc(OC(C)=O)c1,308
CC(=O)[N]C(N)C(=O)NCCl,CC(=O)[N-]C(N)C(=O)NCCl,343
CC(=O)NC(N)C(=O)[N]CCl,CC(=O)NC(N)C(=O)[N-]CCl,352